Isomers, calculated (isolated molecules, 298.15 K)

C8H16N2 (±0.8 kJ/mol)

isomer: ΔH relative to the lowest isomer listed (kJ/mol)
- C1CN[C@H]2CCC[C@@H]2NC1: 13
- C1CN[C@@H]2CCC[C@@H]2NC1: 0

C11H19N7O (±1.2 kJ/mol)

- N[C@]12CCCNCC[C@H]1C[C@@H]2C(=O)Nc1nn[nH]n1: 14
- N[C@]12CCCNCC[C@H]1C[C@H]2C(=O)Nc1nn[nH]n1: 7
- N[C@]12CCCNCC[C@@H]1C[C@H]2C(=O)Nc1nn[nH]n1: 1
- N[C@]12CCCNCC[C@@H]1C[C@@H]2C(=O)Nc1nn[nH]n1: 0

C10H16BrNO2S (±1 kJ/mol)

- CO[C@@H]1C[C@](S)(/N=C(/C)[C@]2(Br)C[C@@H]2O)C1: 19
- CO[C@@H]1C[C@](S)(/N=C(/C)[C@]2(Br)C[C@H]2O)C1: 18
- CO[C@@H]1C[C@](S)(/N=C(\C)[C@]2(Br)C[C@H]2O)C1: 7
- CO[C@@H]1C[C@](S)(/N=C(\C)[C@]2(Br)C[C@@H]2O)C1: 0

C8H10O3 (±0.9 kJ/mol)

- O=C(O)C/C=C/C=C\C=C/O: 7
- O=C(O)C/C=C/C=C\C=C\O: 6
- O=C(O)C/C=C/C=C/C=C\O: 1
- O=C(O)C/C=C/C=C/C=C/O: 0

C14H20F2N2OS2 (±1.3 kJ/mol)

- CN[C@](SC)(c1c(O)ccc(C)c1SC)[C@@H]1C[N@]1C(F)F: 22
- CN[C@](SC)(c1c(O)ccc(C)c1SC)[C@H]1C[N@@]1C(F)F: 19
- CN[C@](SC)(c1c(O)ccc(C)c1SC)[C@H]1C[N@]1C(F)F: 3
- CN[C@](SC)(c1c(O)ccc(C)c1SC)[C@@H]1C[N@@]1C(F)F: 0

C8H13N (±1.7 kJ/mol)

- NCCC#CC1CCC1: 152
- C#CCCC(=N)C(C)C: 97
- C[C@H](C#N)CCC1CC1: 5
- C[C@H](CCC#N)C1CC1: 0

C8H13F2NO (±2 kJ/mol)

- C=CO[C@H](/C=C/N(C)C)C(F)F: 193
- C=C[C@H](CCO)N/C=C/C(F)F: 145
- C=CCC/C(=N\CC(F)F)OC: 117
- CC(C)(C)[C@H]1NC(=O)[C@@H]1C(F)F: 0

C11H16ClF3N2O2S (±1.3 kJ/mol)

- CCCO[C@H](CC#N)O[C@@]1(Cl)CN[C@@](C)(C(F)(F)F)S1: 6
- CCCO[C@H](CC#N)O[C@@]1(Cl)CN[C@](C)(C(F)(F)F)S1: 4
- CCCO[C@H](CC#N)O[C@]1(Cl)CN[C@](C)(C(F)(F)F)S1: 2
- CCCO[C@H](CC#N)O[C@]1(Cl)CN[C@@](C)(C(F)(F)F)S1: 0